Proton affinities, calculated (isolated molecules, 298.15 K, from a machine-learned potential, ±0.02 eV)

N#CC=CC=O:

ion formed     atom  proton affinity (eV)
[NH+]#CC=CC=O  N     8.096
N#CC=CC=[OH+]  O     7.824

FC(F)(F)c1coc(C2CC2)n1:

ion formed                  atom  proton affinity (eV)
FC(F)(F)c1coc(C2CC2)[nH+]1  N     9.109

N#Cc1ccc(C2CC=CC(=O)C2)cc1:

ion formed                      atom  proton affinity (eV)
N#Cc1ccc(C2CC=CC(=[OH+])C2)cc1  O     8.764
[NH+]#Cc1ccc(C2CC=CC(=O)C2)cc1  N     8.462

CCC(=O)C(=O)CBr:

ion formed           atom  proton affinity (eV)
CCC(=[OH+])C(=O)CBr  O     8.186
CCC(=O)C(=[OH+])CBr  O     8.132

CS(=O)(=O)C(CN)c1cc(Cl)cc(C(F)(F)F)c1:

ion formed                                  atom  proton affinity (eV)
CS(=O)(=O)C(C[NH3+])c1cc(Cl)cc(C(F)(F)F)c1  N     9.525

C[Si](C)(C)CC(N)C#N:

ion formed                atom  proton affinity (eV)
C[Si](C)(C)CC([NH3+])C#N  N     9.018
C[Si](C)(C)CC(N)C#[NH+]   N     8.429

CN(CC(F)(F)F)C(=O)CC(N)=O:

ion formed                     atom  proton affinity (eV)
CN(CC(F)(F)F)C(=[OH+])CC(N)=O  O     9.543

OCO[SiH2]c1ccc(Cl)cc1:

ion formed                 atom  proton affinity (eV)
OC[OH+][SiH2]c1ccc(Cl)cc1  O     8.357

C#Cc1ccc(-c2ccccc2)cn1:

ion formed                  atom  proton affinity (eV)
C#Cc1ccc(-c2ccccc2)c[nH+]1  N     9.827

O=[N+]([O-])N1CCNCC1:

ion formed                 atom  proton affinity (eV)
O=[N+]([O-])N1CC[NH2+]CC1  N     9.243
O=[N+]([O-])[NH+]1CCNCC1   N     8.599

CN(C)C(=O)CCC(=O)O:

ion formed              atom  proton affinity (eV)
CN(C)C(=[OH+])CCC(=O)O  O     9.795